**Computed deprotonation enthalpies of C=C(C)C(C)CN (isolated molecules, 298.15 K, from a machine-learned potential, ±0.4 kcal/mol)**

ion formed: atom, deprotonation enthalpy (kcal/mol)
C=C(C)C(C)C[NH-]: N, 394.0